Electron affinities of radicals, calculated (isolated molecules, 298.15 K, ±0.4 kcal/mol)

radical: anion, electron affinity (kcal/mol)
C=CC=N[NH]: C=CC=N[NH-], 36.2
NC(=S)[CH]C(=O)O: NC(=S)[CH-]C(=O)O, 67.9
CN(C[S])C(=O)C[N+](=O)[O-]: CN(C[S-])C(=O)C[N+](=O)[O-], 70.1
[NH]C(=S)CC(=O)O: [NH-]C(=S)CC(=O)O, 82.1
NC(=S)CC([O])=O: NC(=S)CC(=O)[O-], 99.9